# Bond lengths and angles of FC(F)CC#C[C@H]1CO1 (computed, isolated molecules, atoms numbered as in the SMILES, hydrogens last)

bond: length (Å)
F1-C2: 1.355
C2-F3: 1.358
C2-C4: 1.512
C4-C5: 1.458
C5#C6: 1.205
C6-C7: 1.443
C7-C8: 1.466
C8-O9: 1.426
O9-C7: 1.432
C2-H10: 1.088
C4-H11: 1.090
C4-H12: 1.090
C7-H13: 1.082
C8-H14: 1.082
C8-H15: 1.082

angle: value (degrees)
F1-C2-F3: 107.2
F1-C2-C4: 110.3
F3-C2-C4: 108.9
C2-C4-C5: 111.6
C4-C5-C6: 177.8
C5-C6-C7: 179.3
C6-C7-C8: 120.8
C6-C7-O9: 116.5
C8-C7-O9: 58.9
C7-C8-O9: 59.3
C8-O9-C7: 61.7